## Bond strengths of CCc1cscc1C(=O)O (calculated, gas phase, 298.15 K, from a machine-learned potential, ±0.02 eV)

| bond | radicals formed | bond dissociation enthalpy (eV) |
| --- | --- | --- |
| C-C | [CH3] + [CH2]c1cscc1C(=O)O | 3.411 |
| C-H | C[CH]c1cscc1C(=O)O + [H] | 3.819 |
| C-H | [CH2]Cc1cscc1C(=O)O + [H] | 4.420 |
| C-C | [CH2]C + O=C(O)c1[c]csc1 | 4.623 |
| C-O | CCc1cscc1[C]=O + [OH] | 4.719 |
| O-H | CCc1cscc1C([O])=O + [H] | 4.757 |
| C-C | CCc1[c]csc1 + O=[C]O | 4.758 |
| C-H | CCc1[c]scc1C(=O)O + [H] | 5.114 |
| C-H | CCc1cs[c]c1C(=O)O + [H] | 5.143 |